Acidities (calculated, isolated molecules, 298.15 K, ±0.7 kcal/mol)

CC(=O)c1c(CN)cc2cnc3ccc(N)cc3c2c1O

ion formed: atom, deprotonation enthalpy (kcal/mol)
CC(=O)c1c(CN)cc2cnc3ccc(N)cc3c2c1[O-]: O, 328.8
CC(=O)c1c(CN)cc2cnc3ccc([NH-])cc3c2c1O: N, 351.7

CC(=O)c1c(Cl)ccc(O)c1C(=O)c1cccc(SC=O)c1C

CC(=O)c1c(Cl)ccc([O-])c1C(=O)c1cccc(SC=O)c1C: O, 334.2
[CH2-]C(=O)c1c(Cl)ccc(O)c1C(=O)c1cccc(SC=O)c1C: C, 340.8